## Calculated reaction thermochemistry (gas phase, 298.15 K, ±0.6 kcal/mol)

| reaction | type | reaction enthalpy (kcal/mol) |
| --- | --- | --- |
| COCP + ClCl → COC(P)Cl + Cl | chlorination of a saturated carbon | -31.8 |
| COC1C(N)CCC1S + ClCl → COC1C(N)CCC1(S)Cl + Cl | chlorination of a saturated carbon | -29.0 |
| C=CC1CCC1COC + C → C=CC1CCC1C + COC | exchange of groups with methane | 5.7 |
| CC=NCCC + ClCl → CCCN=CCCl + Cl | chlorination of a saturated carbon | -26.5 |
| CCC(=O)C=CCF + C=CC=C → CCC(=O)C1CC=CCC1CF | Diels-Alder reaction with 1,3-butadiene | -39.4 |
| OOCC=CCCl + Cl → OOCCC(Cl)CCl | addition of hydrogen chloride to the C=C bond | -15.2 |
| C=CCCCN + O → NCCCCCO | addition of water to the C=C bond | -9.6 |
| COCC1=CC1C(F)F + C → COCC1=CC1C + FCF | exchange of groups with methane | 10.0 |